**Calculated electron affinities of radicals (gas phase, 298.15 K, ±0.03 eV)**

radical,anion,electron affinity (eV)
C[N]c1onnc1F,C[N-]c1onnc1F,2.426
COB([N]c1nc(C(N)=O)c(F)n1C(=O)F)O[Si](C)(C)C,COB([N-]c1nc(C(N)=O)c(F)n1C(=O)F)O[Si](C)(C)C,3.080
COB(Nc1nc(C([NH])=O)c(F)n1C(=O)F)O[Si](C)(C)C,COB(Nc1nc(C([NH-])=O)c(F)n1C(=O)F)O[Si](C)(C)C,3.102
COB(O)C(=C[Si](C)(C)CBr)c1nnn(C(=N[O])SC)n1,COB(O)C(=C[Si](C)(C)CBr)c1nnn(C(=N[O-])SC)n1,3.126
COB(O)C1([N+](=O)[O-])CC1(F)[S],COB(O)C1([N+](=O)[O-])CC1(F)[S-],3.378
COB(O)[C](C(=O)c1ncc(Cl)nn1)c1ccncn1,COB(O)[C-](C(=O)c1ncc(Cl)nn1)c1ccncn1,3.470
COB([O])C(=C[Si](C)(C)CBr)c1nnn(C(=NO)SC)n1,COB([O-])C(=C[Si](C)(C)CBr)c1nnn(C(=NO)SC)n1,3.926
COB([O])C1([N+](=O)[O-])CC1(F)S,COB([O-])C1([N+](=O)[O-])CC1(F)S,3.973
COB([O])C(C(=O)c1ncc(Cl)nn1)c1ccncn1,COB([O-])C(C(=O)c1ncc(Cl)nn1)c1ccncn1,4.067